# Geometry, computed (isolated molecules, Å, at the energy minimum)

19
C8H7NO2S
H -0.1288 -2.6014 1.7450
H -1.1400 0.2013 -2.1303
H 0.4608 2.2352 1.6031
C -0.9356 1.2483 -1.9255
H 0.0899 -3.0581 -2.5900
H -0.1097 -1.2001 3.7917
N 0.1736 0.5817 2.8097
C 0.3291 1.1626 1.6182
C 0.0166 -0.7434 2.8191
C 0.1054 -2.4447 -1.7229
H -1.7123 1.7019 -1.3165
C 0.0055 -1.5324 1.6769
C 0.3385 0.4624 0.4156
O 0.7792 2.7514 -0.6935
C 0.1720 -0.9297 0.4300
C 0.1489 -1.7324 -0.7509
S 0.6055 1.3824 -1.0770
H -0.8051 1.8010 -2.8537
O 1.6065 0.7140 -1.8490
SMILES: C#Cc1ccncc1S(C)(=O)=O